Calculated positions (Å), a relaxed molecule. Atoms in the order of the SMILES, hydrogens last

atom	x (Å)	y (Å)	z (Å)
C1	-0.996	0.484	-1.895
C2	-1.355	0.759	-0.642
C3	-0.534	1.590	0.286
S4	0.022	0.545	1.696
C5	1.067	-0.556	0.824
C6	1.109	-1.868	1.067
C7	2.055	-2.805	0.377
C8	1.261	-3.747	-0.518
C9	0.819	-3.190	-1.845
O10	0.986	-4.870	-0.159
C11	-1.219	2.807	0.857
C12	-2.503	3.081	0.612
C13	-0.359	3.716	1.687
H14	-0.085	0.885	-2.319
H15	-1.608	-0.142	-2.530
H16	-2.262	0.336	-0.228
H17	0.377	1.917	-0.225
H18	1.741	-0.103	0.103
H19	0.416	-2.303	1.778
H20	2.593	-3.415	1.101
H21	2.768	-2.237	-0.221
H22	0.358	-2.211	-1.706
H23	1.694	-3.054	-2.482
H24	0.124	-3.874	-2.323
H25	-2.960	3.971	1.020
H26	-3.121	2.441	0.000
H27	-0.907	4.611	1.970
H28	0.530	4.015	1.129
H29	-0.013	3.217	2.590

SMILES: C=C[C@H](S/C=C/CC(C)=O)C(=C)C